Enthalpies of isomers (calculated, isolated molecules, 298.15 K)

C10H12O (±2 kJ/mol):

| isomer | ΔH relative to the lowest isomer listed (kJ/mol) |
| --- | --- |
| CC(C)C#CCc1ccco1 | 0 |
| C=C[C@H]1CC[C@H](C#CC)C1=O | 1 |

C13H16O2 (±1 kJ/mol):

| isomer | ΔH relative to the lowest isomer listed (kJ/mol) |
| --- | --- |
| COC/C=C/C=C/c1ccc(OC)cc1 | 0 |
| COC/C=C\C=C\c1ccc(OC)cc1 | 6 |
| COC/C=C/C=C\c1ccc(OC)cc1 | 10 |
| COC/C=C\C=C/c1ccc(OC)cc1 | 16 |

C14H15BrN4O (±1.3 kJ/mol):

| isomer | ΔH relative to the lowest isomer listed (kJ/mol) |
| --- | --- |
| C#Cc1cncnc1NC(=O)N[C@H]1C[C@H]2CC[C@H](Br)[C@H]21 | 0 |
| C#Cc1cncnc1NC(=O)N[C@H]1C[C@H]2CC[C@@H](Br)[C@H]21 | 9 |
| C#Cc1cncnc1NC(=O)N[C@H]1C[C@@H]2CC[C@H](Br)[C@H]21 | 97 |

C6H8ClF3 (±0.8 kJ/mol):

| isomer | ΔH relative to the lowest isomer listed (kJ/mol) |
| --- | --- |
| FC(F)(F)[C@H]1CCC[C@@H]1Cl | 0 |
| FC(F)(F)[C@H]1CCC[C@H]1Cl | 10 |

C10H13NO (±0.9 kJ/mol):

| isomer | ΔH relative to the lowest isomer listed (kJ/mol) |
| --- | --- |
| CN(C)/C=C/C=C/c1ccco1 | 0 |
| CN(C)/C=C/C=C\c1ccco1 | 5 |
| CN(C)/C=C\C=C\c1ccco1 | 18 |
| CN(C)/C=C\C=C/c1ccco1 | 27 |

C13H14O2 (±3 kJ/mol):

| isomer | ΔH relative to the lowest isomer listed (kJ/mol) |
| --- | --- |
| C=C(/C=C/C(C)=O)c1ccc(OC)cc1 | 0 |
| CC(=O)C[C@@H]1C=C[C@H](c2ccco2)C=C1 | 17 |
| COc1ccc(/C=C/[C@H]2C[C@@H]2C=O)cc1 | 55 |
| CC#CCC(=O)Cc1ccc(OC)cc1 | 71 |
| O=C=C(COc1ccccc1)C1CCC1 | 75 |
| CO/C=C/C=C/C=C\Oc1ccccc1 | 87 |

C14H19F3N2O4 (±1.4 kJ/mol):

| isomer | ΔH relative to the lowest isomer listed (kJ/mol) |
| --- | --- |
| CO[C@H]1C[C@@H](OC#N)C[C@]2(C)[C@H](C(=O)O)C[C@](N)(C(F)(F)F)[C@H]12 | 0 |
| CO[C@H]1C[C@H](OC#N)C[C@]2(C)[C@H]1[C@](N)(C(F)(F)F)C[C@@H]2C(=O)O | 2 |
| CO[C@H]1C[C@H](OC#N)C[C@@]2(C)[C@@H](C(=O)O)C[C@](N)(C(F)(F)F)[C@H]12 | 6 |
| CO[C@H]1C[C@H](OC#N)C[C@@]2(C)[C@H](C(=O)O)C[C@@](N)(C(F)(F)F)[C@@H]12 | 6 |

C14H23NO2S2 (±1.2 kJ/mol):

| isomer | ΔH relative to the lowest isomer listed (kJ/mol) |
| --- | --- |
| C(=N\[C@H]1CCCSCOC1)/[C@]12CCC[C@H]1SCOC2 | 0 |
| C(=N/[C@H]1CCCSCOC1)/[C@@]12CCC[C@@H]1SCOC2 | 20 |
| C(=N/[C@H]1CCCSCOC1)/[C@]12CCC[C@@H]1SCOC2 | 26 |
| C(=N/[C@H]1CCCSCOC1)/[C@@]12CCC[C@H]1SCOC2 | 36 |